Bond dissociation enthalpies (computed, gas phase, 298.15 K, machine-learned potential, ±0.5 kcal/mol)

C#CCC(=O)C=CCCC:

bond  radicals formed                              bond dissociation enthalpy (kcal/mol)
C-C   C#C[CH2] + CCCC=C[C]=O                       70.9
C-C   C#CCC(=O)C=C[CH2] + [CH2]C (ethyl radical)   71.5
C-H   C#CCC(=O)C=C[CH]CC + [H] (hydrogen atom)     82.1
C-H   C#C[CH]C(=O)C=CCCC + [H] (hydrogen atom)     85.4
C-C   C#CCC(=O)C=CC[CH2] + [CH3] (methyl radical)  90.3
C-C   C#CC[C]=O + [CH]=CCCC                        98.2
C-H   C#CCC(=O)C=CC[CH]C + [H] (hydrogen atom)     99.1
C-H   C#CCC(=O)C=CCC[CH2] + [H] (hydrogen atom)    101.6
C-C   [CH]=CC(=O)CC#C + [CH2]CC                    102.3
C-H   C#CCC(=O)C=[C]CCC + [H] (hydrogen atom)      108.1
C-H   C#CCC(=O)[C]=CCCC + [H] (hydrogen atom)      109.1
C-C   [C]#C + [CH2]C(=O)C=CCCC                     117.9
C-H   [C]#CCC(=O)C=CCCC + [H] (hydrogen atom)      133.6

C#CCC(=O)C=CCCc1ccccc1:

bond  radicals formed                                     bond dissociation enthalpy (kcal/mol)
C-C   C#CCC(=O)C=C[CH2] + [CH2]c1ccccc1 (benzyl radical)  60.5
C-C   C#C[CH2] + O=[C]C=CCCc1ccccc1                       71.4
C-H   C#CCC(=O)C=C[CH]Cc1ccccc1 + [H] (hydrogen atom)     84.1
C-H   C#C[CH]C(=O)C=CCCc1ccccc1 + [H] (hydrogen atom)     84.4
C-H   C#CCC(=O)C=CC[CH]c1ccccc1 + [H] (hydrogen atom)     88.0
C-C   C#CC[C]=O + [CH]=CCCc1ccccc1                        98.6
C-C   [CH]=CC(=O)CC#C + [CH2]Cc1ccccc1                    103.2
C-C   C#CCC(=O)C=CC[CH2] + [c]1ccccc1 (phenyl radical)    103.9
C-H   C#CCC(=O)[C]=CCCc1ccccc1 + [H] (hydrogen atom)      107.6
C-H   C#CCC(=O)C=[C]CCc1ccccc1 + [H] (hydrogen atom)      108.0
C-H   C#CCC(=O)C=CCCc1[c]cccc1 + [H] (hydrogen atom)      112.4
C-H   C#CCC(=O)C=CCCc1c[c]ccc1 + [H] (hydrogen atom)      112.6
C-H   C#CCC(=O)C=CCCc1cc[c]cc1 + [H] (hydrogen atom)      112.6
C-C   [C]#C + [CH2]C(=O)C=CCCc1ccccc1                     119.1
C-H   [C]#CCC(=O)C=CCCc1ccccc1 + [H] (hydrogen atom)      133.5

C#CCC(=O)C=CCN:

bond  radicals formed                            bond dissociation enthalpy (kcal/mol)
C-N   C#CCC(=O)C=C[CH2] + [NH2] (amino radical)  68.0
C-C   C#C[CH2] + NCC=C[C]=O                      70.9
C-H   C#CCC(=O)C=C[CH]N + [H] (hydrogen atom)    71.9
C-H   C#C[CH]C(=O)C=CCN + [H] (hydrogen atom)    84.2
C-C   [CH]=CC(=O)CC#C + [CH2]N                   94.9
C-C   C#CC[C]=O + [CH]=CCN                       98.1
N-H   C#CCC(=O)C=CC[NH] + [H] (hydrogen atom)    100.4
C-H   C#CCC(=O)[C]=CCN + [H] (hydrogen atom)     107.6
C-H   C#CCC(=O)C=[C]CN + [H] (hydrogen atom)     107.7
C-C   [C]#C + [CH2]C(=O)C=CCN                    117.7
C-H   [C]#CCC(=O)C=CCN + [H] (hydrogen atom)     133.6

C#CCC(=O)C=CCOC:

bond  radicals formed                             bond dissociation enthalpy (kcal/mol)
C-O   C#CCC(=O)C=C[CH2] + C[O] (methoxy radical)  67.5
C-C   C#C[CH2] + COCC=C[C]=O                      70.9
C-H   C#CCC(=O)C=C[CH]OC + [H] (hydrogen atom)    75.9
C-O   C#CCC(=O)C=CC[O] + [CH3] (methyl radical)   84.3
C-H   C#C[CH]C(=O)C=CCOC + [H] (hydrogen atom)    84.5
C-H   C#CCC(=O)C=CCO[CH2] + [H] (hydrogen atom)   96.7
C-C   C#CC[C]=O + [CH]=CCOC                       98.2
C-C   [CH]=CC(=O)CC#C + [CH2]OC                   98.4
C-H   C#CCC(=O)[C]=CCOC + [H] (hydrogen atom)     109.2
C-H   C#CCC(=O)C=[C]COC + [H] (hydrogen atom)     109.7
C-C   [C]#C + [CH2]C(=O)C=CCOC                    117.4
C-H   [C]#CCC(=O)C=CCOC + [H] (hydrogen atom)     133.6

C#CCC(=O)C=CCS:

bond  radicals formed                              bond dissociation enthalpy (kcal/mol)
C-S   C#CCC(=O)C=C[CH2] + [SH] (sulfanyl radical)  56.8
C-C   C#C[CH2] + O=[C]C=CCS                        71.0
C-H   C#CCC(=O)C=C[CH]S + [H] (hydrogen atom)      78.4
C-H   C#C[CH]C(=O)C=CCS + [H] (hydrogen atom)      83.7
S-H   C#CCC(=O)C=CC[S] + [H] (hydrogen atom)       88.0
C-C   [CH]=CC(=O)CC#C + [CH2]S                     95.7
C-C   C#CC[C]=O + [CH]=CCS                         97.6
C-H   C#CCC(=O)C=[C]CS + [H] (hydrogen atom)       108.2
C-H   C#CCC(=O)[C]=CCS + [H] (hydrogen atom)       109.5
C-C   [C]#C + [CH2]C(=O)C=CCS                      118.1
C-H   [C]#CCC(=O)C=CCS + [H] (hydrogen atom)       133.7

C#CCC(=O)C=CCS(C)(=O)=O:

bond  radicals formed                                    bond dissociation enthalpy (kcal/mol)
C-S   C#CCC(=O)C=C[CH2] + C[S](=O)=O                     54.1
C-C   C#C[CH2] + CS(=O)(=O)CC=C[C]=O                     72.2
C-S   C#CCC(=O)C=CC[S](=O)=O + [CH3] (methyl radical)    73.3
C-H   C#C[CH]C(=O)C=CCS(C)(=O)=O + [H] (hydrogen atom)   83.6
C-H   C#CCC(=O)C=C[CH]S(C)(=O)=O + [H] (hydrogen atom)   86.2
C-C   C#CC[C]=O + [CH]=CCS(C)(=O)=O                      97.3
C-H   C#CCC(=O)C=CCS([CH2])(=O)=O + [H] (hydrogen atom)  104.6
C-C   [CH]=CC(=O)CC#C + [CH2]S(C)(=O)=O                  104.9
C-H   C#CCC(=O)C=[C]CS(C)(=O)=O + [H] (hydrogen atom)    109.1
C-H   C#CCC(=O)[C]=CCS(C)(=O)=O + [H] (hydrogen atom)    109.2
C-C   [C]#C + [CH2]C(=O)C=CCS(C)(=O)=O                   117.4
C-H   [C]#CCC(=O)C=CCS(C)(=O)=O + [H] (hydrogen atom)    134.0

C#CCC(=O)C=CC[N+](=O)[O-]:

bond  radicals formed                                     bond dissociation enthalpy (kcal/mol)
C-N   C#CCC(=O)C=C[CH2] + O=[N+][O-]                      41.3
C-C   C#C[CH2] + O=[C]C=CC[N+](=O)[O-]                    72.2
C-H   C#CCC(=O)C=C[CH][N+](=O)[O-] + [H] (hydrogen atom)  82.8
C-H   C#C[CH]C(=O)C=CC[N+](=O)[O-] + [H] (hydrogen atom)  83.5
C-C   C#CC[C]=O + [CH]=CC[N+](=O)[O-]                     96.9
C-C   [CH]=CC(=O)CC#C + [CH2][N+](=O)[O-]                 100.2
C-H   C#CCC(=O)C=[C]C[N+](=O)[O-] + [H] (hydrogen atom)   110.0
C-H   C#CCC(=O)[C]=CC[N+](=O)[O-] + [H] (hydrogen atom)   111.3
C-C   [C]#C + [CH2]C(=O)C=CC[N+](=O)[O-]                  117.3
C-H   [C]#CCC(=O)C=CC[N+](=O)[O-] + [H] (hydrogen atom)   133.9

C#CCC(=O)C=CCc1ccccc1:

bond  radicals formed                                   bond dissociation enthalpy (kcal/mol)
C-C   C#C[CH2] + O=[C]C=CCc1ccccc1                      71.0
C-H   C#CCC(=O)C=C[CH]c1ccccc1 + [H] (hydrogen atom)    79.1
C-H   C#C[CH]C(=O)C=CCc1ccccc1 + [H] (hydrogen atom)    84.4
C-C   C#CCC(=O)C=C[CH2] + [c]1ccccc1 (phenyl radical)   85.4
C-C   [CH]=CC(=O)CC#C + [CH2]c1ccccc1 (benzyl radical)  90.3
C-C   C#CC[C]=O + [CH]=CCc1ccccc1                       98.6
C-H   C#CCC(=O)C=[C]Cc1ccccc1 + [H] (hydrogen atom)     108.5
C-H   C#CCC(=O)[C]=CCc1ccccc1 + [H] (hydrogen atom)     109.6
C-H   C#CCC(=O)C=CCc1c[c]ccc1 + [H] (hydrogen atom)     112.6
C-H   C#CCC(=O)C=CCc1[c]cccc1 + [H] (hydrogen atom)     112.8
C-H   C#CCC(=O)C=CCc1cc[c]cc1 + [H] (hydrogen atom)     112.9
C-C   [C]#C + [CH2]C(=O)C=CCc1ccccc1                    117.6
C-H   [C]#CCC(=O)C=CCc1ccccc1 + [H] (hydrogen atom)     133.5